# Computed conformers (isolated molecules, atoms numbered as in the SMILES, hydrogens last, ±0.1 kcal/mol)

## C#CCCP(C)(C)=O

conformer: shape | relative energy (kcal/mol)
1: C2-C3-C4-P5 -80°; C3-C4-P5-C6 76° | 0.00
2: C2-C3-C4-P5 -178°; C3-C4-P5-C6 175° | 0.10
3: C2-C3-C4-P5 -65°; C3-C4-P5-C6 -31° | 0.84
4: C2-C3-C4-P5 180°; C3-C4-P5-C6 -56° | 1.28
5: C2-C3-C4-P5 73°; C3-C4-P5-C6 66° | 3.25

## C#CCP(C)(C)=O

1: C2-C3-P4-C5 -55° | 0.00
2: C2-C3-P4-C5 -169° | 2.00